## Computed proton affinities (gas phase, 298.15 K, ±2 kJ/mol)

### NS(=O)(=O)c1nnns1

ion formed: atom | proton affinity (kJ/mol)
- NS(=O)(=O)c1[nH+]nns1: N | 810.1
- NS(=O)(=O)c1n[nH+]ns1: N | 799.7
- NS(=O)(=O)c1nn[nH+]s1: N | 773.8
- NS(=O)(=[OH+])c1nnns1: O | 732.9

### C#Cc1cncc(C(C)(C)C)c1

- C#Cc1c[nH+]cc(C(C)(C)C)c1: N | 946.7